Calculated forces (±0.009 eV/Å), one bond to hydrogen stretched or pressed. Atoms in the order of the SMILES, hydrogens last

molecule                           bond     relaxed length (Å)  length (Å)  force on H, away from its neighbour (eV/Å)  energy above the relaxed shape (eV)
COCC[C@H](O)[C@@H](O)CF            C4–H16   1.091               1.418       -4.436                                      0.981
CSC(=O)C(=O)[SiH3]                 Si7–H13  1.472               1.913       -3.269                                      0.996
CC(C)/C=C\c1cccc(CN)c1             N12–H29  1.012               1.215       -4.688                                      0.587
C/N=C/CCc1ccccc1                   C4–H16   1.094               1.203       -2.550                                      0.155
CSCC(=O)/C=C\C(F)(F)F              C1–H12   1.087               1.197       -2.660                                      0.161
c1coc(-c2ncccc2C2CC2)c1            C14–H25  1.074               1.397       -5.070                                      1.098
O=C1NC(=O)[C@H](c2ccco2)[C@@H]1CF  C13–H21  1.088               1.196       -2.645                                      0.158